Distorted molecules: calculated forces (eV/Å, ±0.009) and positions (Å); atoms in the order of the SMILES, hydrogens last

**C=CCc1cccc(/C=C\C(C)=O)c1**

Energy above the relaxed shape: 1.889 eV

| atom | Fx (eV/Å) | Fy (eV/Å) | Fz (eV/Å) | x (Å) | y (Å) | z (Å) |
| --- | --- | --- | --- | --- | --- | --- |
| C1 | 0.071 | 3.670 | -0.217 | -2.548 | 0.644 | -1.209 |
| C2 | 1.965 | -3.249 | 2.385 | -2.166 | 1.939 | -0.989 |
| C3 | -0.895 | 0.091 | -0.304 | -1.136 | 2.345 | 0.106 |
| C4 | -3.398 | 2.207 | 0.677 | -0.543 | 1.187 | 0.878 |
| C5 | 1.445 | -4.807 | 2.448 | -1.239 | 0.759 | 2.001 |
| C6 | 1.574 | 4.127 | -4.808 | -0.759 | -0.509 | 2.780 |
| C7 | -3.112 | -0.081 | 2.841 | 0.482 | -1.044 | 2.240 |
| C8 | 1.440 | 0.558 | -1.723 | 1.066 | -0.555 | 1.117 |
| C9 | -2.080 | 0.763 | 2.621 | 2.353 | -1.189 | 0.663 |
| C10 | -3.008 | 1.461 | -3.927 | 2.820 | -1.395 | -0.521 |
| C11 | 2.200 | -2.004 | 2.325 | 1.987 | -1.048 | -1.879 |
| C12 | -1.030 | 3.518 | 2.634 | 0.557 | -1.472 | -1.964 |
| O13 | 0.030 | 0.668 | -0.768 | 2.636 | -0.714 | -2.829 |
| C14 | 4.136 | -1.710 | -2.181 | 0.551 | 0.579 | 0.455 |
| H15 | -0.688 | -0.699 | -0.721 | -3.266 | 0.554 | -1.976 |
| H16 | 0.514 | -0.999 | 0.670 | -2.254 | -0.167 | -0.621 |
| H17 | -0.970 | 1.440 | -1.421 | -2.495 | 2.745 | -1.534 |
| H18 | 0.382 | -0.271 | -0.266 | -1.673 | 3.028 | 0.797 |
| H19 | -0.076 | 0.031 | -0.059 | -0.333 | 2.923 | -0.355 |
| H20 | -0.442 | 0.587 | 0.090 | -2.175 | 1.161 | 2.306 |
| H21 | -0.238 | -0.490 | 0.708 | -1.290 | -0.823 | 3.635 |
| H22 | 0.204 | -0.218 | -0.138 | 0.922 | -1.862 | 2.789 |
| H23 | 0.765 | -0.281 | 0.845 | 2.924 | -1.522 | 1.488 |
| H24 | 2.056 | -0.869 | -0.570 | 3.773 | -1.746 | -0.660 |
| H25 | -0.213 | -2.086 | -2.295 | 0.442 | -2.146 | -2.710 |
| H26 | 0.375 | -1.579 | 0.659 | 0.005 | -0.510 | -2.281 |
| H27 | 0.269 | 0.623 | -1.095 | 0.175 | -1.882 | -0.988 |
| H28 | -1.278 | -0.401 | 1.590 | 1.161 | 0.940 | -0.459 |

**Cc1cccc(OP(=O)(O)O)c1**

Energy above the relaxed shape: 1.841 eV

| atom | Fx (eV/Å) | Fy (eV/Å) | Fz (eV/Å) | x (Å) | y (Å) | z (Å) |
| --- | --- | --- | --- | --- | --- | --- |
| C1 | -2.102 | 1.748 | -1.782 | 0.069 | -2.609 | 1.724 |
| C2 | 1.209 | -1.790 | 2.660 | -0.137 | -1.702 | 0.411 |
| C3 | -0.542 | -0.167 | -0.773 | 0.001 | -2.254 | -0.839 |
| C4 | -0.270 | 0.631 | -1.562 | -0.202 | -1.496 | -1.984 |
| C5 | 0.456 | -1.199 | 7.439 | -0.489 | -0.133 | -1.950 |
| C6 | 0.831 | -4.289 | -1.107 | -0.545 | 0.459 | -0.577 |
| O7 | -3.223 | -2.270 | -2.961 | -0.768 | 1.785 | -0.374 |
| P8 | 3.193 | 6.380 | 7.907 | 0.176 | 2.678 | 0.287 |
| O9 | -0.377 | -0.209 | -5.276 | 0.401 | 2.546 | 1.842 |
| O10 | 0.477 | -1.286 | -0.240 | -0.518 | 4.132 | -0.007 |
| O11 | 0.649 | -0.696 | 1.206 | 1.494 | 2.767 | -0.601 |
| C12 | -1.134 | 3.015 | -1.139 | -0.329 | -0.362 | 0.582 |
| H13 | 0.299 | -0.399 | 0.569 | 0.561 | -3.492 | 1.355 |
| H14 | -0.024 | -0.578 | -0.354 | 0.587 | -2.018 | 2.494 |
| H15 | 1.408 | -0.032 | -0.140 | -0.990 | -2.831 | 2.066 |
| H16 | 0.103 | -0.232 | 0.241 | 0.186 | -3.303 | -0.985 |
| H17 | 0.163 | 0.131 | 0.767 | -0.167 | -1.960 | -2.987 |
| H18 | -0.400 | 2.484 | -3.840 | -0.527 | 0.549 | -2.658 |
| H19 | 0.307 | -0.570 | -0.036 | -0.815 | 4.617 | 0.773 |
| H20 | -1.184 | 0.136 | -0.892 | 2.286 | 2.702 | -0.002 |
| H21 | 0.162 | -0.809 | -0.685 | -0.393 | 0.180 | 1.553 |